Enthalpies of homolysis of O=C(C=CCc1ccccc1)CC1CO1, computed (isolated molecules, 298.15 K, ±0.6 kcal/mol):

bond: radicals formed; enthalpy of homolysis (kcal/mol)
- C-H: O=C(C=C[CH]c1ccccc1)CC1CO1 + [H]; 78.6
- C-C: O=[C]C=CCc1ccccc1 + [CH2]C1CO1; 80.5
- C-C: [CH2]C=CC(=O)CC1CO1 + [c]1ccccc1; 85.7
- C-C: [CH2]C(=O)C=CCc1ccccc1 + [CH]1CO1; 89.5
- C-C: [CH]=CC(=O)CC1CO1 + [CH2]c1ccccc1; 89.8
- C-H: O=C([CH]C1CO1)C=CCc1ccccc1 + [H]; 92.0
- C-C: O=[C]CC1CO1 + [CH]=CCc1ccccc1; 97.9
- C-H: O=C(C=CCc1ccccc1)C[C]1CO1 + [H]; 103.6
- C-H: O=C(C=CCc1ccccc1)CC1[CH]O1 + [H]; 103.9
- C-H: O=C(C=[C]Cc1ccccc1)CC1CO1 + [H]; 108.4
- C-H: O=C([C]=CCc1ccccc1)CC1CO1 + [H]; 109.8
- C-H: O=C(C=CCc1c[c]ccc1)CC1CO1 + [H]; 112.7
- C-H: O=C(C=CCc1[c]cccc1)CC1CO1 + [H]; 112.7
- C-H: O=C(C=CCc1cc[c]cc1)CC1CO1 + [H]; 113.0